Calculated proton affinities of CCCC(C(=O)O)C(C)C (gas phase, 298.15 K, ±0.5 kcal/mol)

{"ion_formed": "CCCC(C(O)=[OH+])C(C)C", "atom": "O", "proton_affinity_kcal_per_mol": 197.3}